Calculated electron affinities of radicals (isolated molecules, 298.15 K, ±0.4 kcal/mol)

radical,anion,electron affinity (kcal/mol)
Cc1cscc1[NH],Cc1cscc1[NH-],32.1
Cc1cscc1[O],Cc1cscc1[O-],45.4
Cc1cscc1C[O],Cc1cscc1C[O-],49.9
Cc1cscc1C([O])=O,Cc1cscc1C(=O)[O-],83.5